**Conformers, computed (gas phase, atoms numbered as in the SMILES, hydrogens last, from a machine-learned potential, ±0.004 eV)**

CN[C@@H]1CO[C@@]23OC[C@]2(Oc2cnco2)SC[C@@H]13

conformer: shape | ΔE (eV)
- 1: C1-N2-C3-C4 -178°; C8-C9-O10-C11 158°; C9-O10-C11-C12 62° | 0.000
- 2: C1-N2-C3-C4 -179°; C8-C9-O10-C11 -84°; C9-O10-C11-C12 -143° | 0.029
- 3: C1-N2-C3-C4 49°; C8-C9-O10-C11 -68°; C9-O10-C11-C12 -2° | 0.072
- 4: C1-N2-C3-C4 -174°; C8-C9-O10-C11 -68°; C9-O10-C11-C12 0° | 0.089
- 5: C1-N2-C3-C4 -64°; C8-C9-O10-C11 -68°; C9-O10-C11-C12 0° | 0.090

CN[C@@H]1CO[C@]23OC[C@@]2(Oc2cnco2)SC[C@@H]13

- 1: C1-N2-C3-C4 -71°; C8-C9-O10-C11 -168°; C9-O10-C11-C12 72° | 0.000
- 2: C1-N2-C3-C4 -175°; C8-C9-O10-C11 66°; C9-O10-C11-C12 5° | 0.025
- 3: C1-N2-C3-C4 -70°; C8-C9-O10-C11 66°; C9-O10-C11-C12 5° | 0.037
- 4: C1-N2-C3-C4 -64°; C8-C9-O10-C11 68°; C9-O10-C11-C12 3° | 0.039
- 5: C1-N2-C3-C4 -64°; C8-C9-O10-C11 -149°; C9-O10-C11-C12 -60° | 0.046

CC(=O)C/C(C[C@@H]1CO1)=N/O

- 1: C1-C2-C4-C5 179°; C2-C4-C5-C6 68°; C4-C5-C6-C7 89°; C5-C6-C7-C8 27°; C5-N10-O11-H22 -176° | 0.000
- 2: C1-C2-C4-C5 -178°; C2-C4-C5-C6 -68°; C4-C5-C6-C7 -90°; C5-C6-C7-C8 141°; C5-N10-O11-H22 178° | 0.004
- 3: C1-C2-C4-C5 174°; C2-C4-C5-C6 71°; C4-C5-C6-C7 4°; C5-C6-C7-C8 135°; C5-N10-O11-H22 180° | 0.008
- 4: C1-C2-C4-C5 -85°; C2-C4-C5-C6 -58°; C4-C5-C6-C7 101°; C5-C6-C7-C8 28°; C5-N10-O11-H22 -176° | 0.037

CC(=O)C/C(C[C@@H]1CO1)=N\O

- 1: C1-C2-C4-C5 -157°; C2-C4-C5-C6 -96°; C4-C5-C6-C7 -65°; C5-C6-C7-C8 146°; C5-N10-O11-H22 -179° | 0.000
- 2: C1-C2-C4-C5 -146°; C2-C4-C5-C6 25°; C4-C5-C6-C7 64°; C5-C6-C7-C8 29°; C5-N10-O11-H22 177° | 0.014
- 3: C1-C2-C4-C5 161°; C2-C4-C5-C6 90°; C4-C5-C6-C7 78°; C5-C6-C7-C8 36°; C5-N10-O11-H22 178° | 0.025
- 4: C1-C2-C4-C5 83°; C2-C4-C5-C6 74°; C4-C5-C6-C7 61°; C5-C6-C7-C8 -95°; C5-N10-O11-H22 -177° | 0.025
- 5: C1-C2-C4-C5 92°; C2-C4-C5-C6 81°; C4-C5-C6-C7 83°; C5-C6-C7-C8 39°; C5-N10-O11-H22 -178° | 0.028

C#C[C@@H]([C@@H](O)N(Cc1nnns1)C(C)C)N1CSC[C@@H]1S

- 1: C2-C3-C4-O5 -45°; C3-C4-O5-H25 44°; C3-C4-N6-C7 -56°; C4-N6-C7-C8 107°; N6-C7-C8-N9 -145° | 0.000
- 2: C2-C3-C4-O5 166°; C3-C4-O5-H25 -25°; C3-C4-N6-C7 -78°; C4-N6-C7-C8 138°; N6-C7-C8-N9 164°; hydrogen bond O5-H···N16 2.00 Å | 0.079
- 3: C2-C3-C4-O5 175°; C3-C4-O5-H25 -20°; C3-C4-N6-C7 -78°; C4-N6-C7-C8 141°; N6-C7-C8-N9 161°; hydrogen bond O5-H···N16 2.11 Å | 0.086
- 4: C2-C3-C4-O5 66°; C3-C4-O5-H25 -160°; C3-C4-N6-C7 -71°; C4-N6-C7-C8 108°; N6-C7-C8-N9 -160° | 0.107
- 5: C2-C3-C4-O5 177°; C3-C4-O5-H25 -33°; C3-C4-N6-C7 156°; C4-N6-C7-C8 -82°; N6-C7-C8-N9 151°; hydrogen bond O5-H···N16 2.14 Å | 0.166

C/C(N)=C\[S@@](C)=O

- 1: C1-C2-N3-H11 165°; C2-C4-S5-C6 134° | 0.000
- 2: C1-C2-N3-H11 -166°; C2-C4-S5-C6 -81° | 0.083

16
C/C(N)=C\[S@@](C)=O conformer 1, 0.000 eV
C -1.8372 0.6013 -0.6678
C -0.4863 1.0242 -0.1814
N -0.1988 2.3517 -0.4339
C 0.4172 0.2093 0.3973
S 0.0919 -1.4779 0.7297
C 1.6431 -2.1153 0.0849
O 0.1585 -1.6888 2.1974
H -1.9208 0.7920 -1.7374
H -2.6077 1.1859 -0.1630
H -2.0218 -0.4507 -0.4808
H 0.5764 2.7459 0.0706
H -0.9905 2.9675 -0.4980
H 1.3627 0.5923 0.7675
H 2.4604 -1.6377 0.6226
H 1.7037 -1.9141 -0.9826
H 1.6492 -3.1857 0.2748

16
C/C(N)=C\[S@@](C)=O conformer 2, 0.083 eV
C -1.5604 0.4086 -0.0102
C -0.6426 -0.6347 -0.5660
N -1.1003 -1.2143 -1.7372
C 0.5548 -0.9676 -0.0462
S 1.2951 -0.3206 1.4215
C 1.9526 1.2061 0.7294
O 0.2603 0.1054 2.3996
H -1.2352 0.7360 0.9711
H -1.6033 1.2551 -0.6964
H -2.5698 0.0025 0.0739
H -0.6361 -2.0577 -2.0281
H -2.1003 -1.2623 -1.8302
H 1.1526 -1.7493 -0.4999
H 2.6436 0.9652 -0.0758
H 1.1211 1.8027 0.3599
H 2.4679 1.7250 1.5345